Enthalpies of isomers, calculated (gas phase, 298.15 K)

**C18H25NO3S2 (±1.4 kJ/mol)**

isomer: relative enthalpy (kJ/mol)
O=S(=O)(c1ccccc1)[C@@]12CCCCO[C@@H]1CN[C@@H]1CCSC[C@H]12: 7
O=S(=O)(c1ccccc1)[C@@]12CCCCO[C@@H]1CN[C@@H]1CCSC[C@@H]12: 33
O=S(=O)(c1ccccc1)[C@@]12CCCCO[C@H]1CN[C@@H]1CCSC[C@@H]12: 0
O=S(=O)(c1ccccc1)[C@@]12CCCCO[C@@H]1CN[C@H]1CCSC[C@@H]12: 26

**C15H11NS (±3 kJ/mol)**

c1ccc(-c2csc(-c3ccccc3)n2)cc1: 0
C(=C\c1cccc2ccccc12)/c1cscn1: 45

**C13H18F2N2OS (±1.2 kJ/mol)**

C[C@@H]1CC[C@@H](C(F)F)[C@@H]1/C(CN)=C(\O)c1ccsn1: 9
C[C@@H]1CC[C@@H](C(F)F)[C@H]1/C(CN)=C(\O)c1ccsn1: 9
C[C@@H]1CC[C@@H](C(F)F)[C@H]1/C(CN)=C(/O)c1ccsn1: 0
C[C@@H]1CC[C@H](C(F)F)[C@@H]1/C(CN)=C(/O)c1ccsn1: 11

**C8H9NO2S (±2 kJ/mol)**

CO[C@@H]1C(=O)N[C@H]1c1cccs1: 160
CSc1ncccc1CC(=O)O: 0
N#C[C@@](O)(CO)Cc1cccs1: 114

**C16H31N5O2 (±1.4 kJ/mol)**

CN(C)[C@@H]1CN[C@H]2CCN[C@@H]3NCCCC[C@@H]3[C@H]2[C@@H]([N+](=O)[O-])C1: 4
CN(C)[C@@H]1CN[C@@H]2CCN[C@@H]3NCCCC[C@@H]3[C@@H]2[C@@H]([N+](=O)[O-])C1: 1
CN(C)[C@@H]1CN[C@@H]2CCN[C@@H]3NCCCC[C@@H]3[C@H]2[C@H]([N+](=O)[O-])C1: 0
CN(C)[C@@H]1CN[C@@H]2CCN[C@@H]3NCCCC[C@@H]3[C@@H]2[C@H]([N+](=O)[O-])C1: 24

**C11H18O (±0.9 kJ/mol)**

CC[C@@H]1C[C@@H](C2CC2)CCC1=O: 5
CC[C@@H]1C[C@H](C2CC2)CCC1=O: 0

**C8H11ClO2 (±2 kJ/mol)**

O=C(O)C/C(=C/CCl)C1CC1: 106
CC(=O)OC1=CCC[C@@H]1CCl: 43
O=C(O)CC1=CCC[C@@H]1CCl: 0

**C6H9F2NO (±0.8 kJ/mol)**

C=C[C@@H](N)O/C=C/C(F)F: 1
C=C[C@@H](N)O/C=C\C(F)F: 0